## Isomers, calculated (gas phase, 298.15 K)

### C11H18 (±0.9 kJ/mol)

isomer: relative enthalpy (kJ/mol)
C1CC([C@H]2CC[C@H]2C2CC2)C1: 5
C1CC([C@H]2CC[C@@H]2C2CC2)C1: 0

### C16H24N2O5S (±1.4 kJ/mol)

CCO[C@](C=O)(CN)S[C@@H]1C[C@@H](Oc2ccccc2O)N1CCO: 25
CCO[C@](C=O)(CN)S[C@H]1C[C@H](Oc2ccccc2O)N1CCO: 14
CCO[C@](C=O)(CN)S[C@H]1C[C@@H](Oc2ccccc2O)N1CCO: 4
CCO[C@](C=O)(CN)S[C@@H]1C[C@H](Oc2ccccc2O)N1CCO: 0

### C8H5N3O2 (±2 kJ/mol)

O=[N+]([O-])c1cncc2ccncc12: 27
O=[N+]([O-])c1ccc2nccnc2c1: 0

### C5H9FN2O (±0.8 kJ/mol)

NC[C@H]1NC(=O)[C@H]1CF: 4
NC[C@H]1NC(=O)[C@@H]1CF: 0